# Bond strengths, calculated (gas phase, 298.15 K, from a machine-learned potential, ±0.5 kcal/mol)

## COC(=O)COC(C)=N

{"bond": "C-O", "radicals_formed": "[CH2]C(=O)OC + CC(=N)[O]", "bond_dissociation_enthalpy_kcal_per_mol": 74.2}
{"bond": "C-O", "radicals_formed": "methyl radical, [CH3] + CC(=N)OCC([O])=O", "bond_dissociation_enthalpy_kcal_per_mol": 88.8}
{"bond": "C-C", "radicals_formed": "CO[C]=O + [CH2]OC(C)=N", "bond_dissociation_enthalpy_kcal_per_mol": 91.0}
{"bond": "C-H", "radicals_formed": "COC(=O)[CH]OC(C)=N + hydrogen atom, [H]", "bond_dissociation_enthalpy_kcal_per_mol": 92.3}
{"bond": "C-H", "radicals_formed": "[CH2]C(=N)OCC(=O)OC + hydrogen atom, [H]", "bond_dissociation_enthalpy_kcal_per_mol": 96.5}
{"bond": "C-C", "radicals_formed": "COC(=O)CO[C]=N + methyl radical, [CH3]", "bond_dissociation_enthalpy_kcal_per_mol": 97.1}
{"bond": "N-H", "radicals_formed": "COC(=O)COC(C)=[N] + hydrogen atom, [H]", "bond_dissociation_enthalpy_kcal_per_mol": 99.4}
{"bond": "C-H", "radicals_formed": "[CH2]OC(=O)COC(C)=N + hydrogen atom, [H]", "bond_dissociation_enthalpy_kcal_per_mol": 99.7}
{"bond": "C-O", "radicals_formed": "methoxy radical, C[O] + CC(=N)OC[C]=O", "bond_dissociation_enthalpy_kcal_per_mol": 100.0}
{"bond": "C-O", "radicals_formed": "COC(=O)C[O] + C[C]=N", "bond_dissociation_enthalpy_kcal_per_mol": 100.1}

## COCC(=N)OC

{"bond": "C-O", "radicals_formed": "methoxy radical, C[O] + [CH2]C(=N)OC", "bond_dissociation_enthalpy_kcal_per_mol": 79.4}
{"bond": "C-O", "radicals_formed": "COCC(=N)[O] + methyl radical, [CH3]", "bond_dissociation_enthalpy_kcal_per_mol": 81.1}
{"bond": "C-O", "radicals_formed": "methyl radical, [CH3] + COC(=N)C[O]", "bond_dissociation_enthalpy_kcal_per_mol": 83.8}
{"bond": "C-H", "radicals_formed": "CO[CH]C(=N)OC + hydrogen atom, [H]", "bond_dissociation_enthalpy_kcal_per_mol": 88.3}
{"bond": "C-C", "radicals_formed": "[CH2]OC + CO[C]=N", "bond_dissociation_enthalpy_kcal_per_mol": 91.0}
{"bond": "C-H", "radicals_formed": "[CH2]OCC(=N)OC + hydrogen atom, [H]", "bond_dissociation_enthalpy_kcal_per_mol": 97.0}
{"bond": "C-H", "radicals_formed": "[CH2]OC(=N)COC + hydrogen atom, [H]", "bond_dissociation_enthalpy_kcal_per_mol": 99.2}
{"bond": "C-O", "radicals_formed": "COC[C]=N + methoxy radical, C[O]", "bond_dissociation_enthalpy_kcal_per_mol": 99.9}
{"bond": "N-H", "radicals_formed": "COCC(=[N])OC + hydrogen atom, [H]", "bond_dissociation_enthalpy_kcal_per_mol": 100.9}

## COCC(=N)OCC(F)F

{"bond": "C-O", "radicals_formed": "methoxy radical, C[O] + [CH2]C(=N)OCC(F)F", "bond_dissociation_enthalpy_kcal_per_mol": 79.6}
{"bond": "C-O", "radicals_formed": "COCC(=N)[O] + [CH2]C(F)F", "bond_dissociation_enthalpy_kcal_per_mol": 83.1}
{"bond": "C-O", "radicals_formed": "methyl radical, [CH3] + N=C(C[O])OCC(F)F", "bond_dissociation_enthalpy_kcal_per_mol": 84.4}
{"bond": "C-H", "radicals_formed": "CO[CH]C(=N)OCC(F)F + hydrogen atom, [H]", "bond_dissociation_enthalpy_kcal_per_mol": 88.0}
{"bond": "C-C", "radicals_formed": "[CH2]OC + N=[C]OCC(F)F", "bond_dissociation_enthalpy_kcal_per_mol": 92.6}
{"bond": "C-C", "radicals_formed": "[CH2]OC(=N)COC + F[CH]F", "bond_dissociation_enthalpy_kcal_per_mol": 93.4}
{"bond": "C-H", "radicals_formed": "[CH2]OCC(=N)OCC(F)F + hydrogen atom, [H]", "bond_dissociation_enthalpy_kcal_per_mol": 97.3}
{"bond": "C-H", "radicals_formed": "COCC(=N)O[CH]C(F)F + hydrogen atom, [H]", "bond_dissociation_enthalpy_kcal_per_mol": 99.5}
{"bond": "C-O", "radicals_formed": "COC[C]=N + [O]CC(F)F", "bond_dissociation_enthalpy_kcal_per_mol": 100.7}
{"bond": "N-H", "radicals_formed": "COCC(=[N])OCC(F)F + hydrogen atom, [H]", "bond_dissociation_enthalpy_kcal_per_mol": 102.3}
{"bond": "C-H", "radicals_formed": "COCC(=N)OC[C](F)F + hydrogen atom, [H]", "bond_dissociation_enthalpy_kcal_per_mol": 102.4}
{"bond": "C-F", "radicals_formed": "COCC(=N)OC[CH]F + fluorine atom, [F]", "bond_dissociation_enthalpy_kcal_per_mol": 119.8}

## COCC(=N)OCN

{"bond": "C-O", "radicals_formed": "methoxy radical, C[O] + [CH2]C(=N)OCN", "bond_dissociation_enthalpy_kcal_per_mol": 79.5}
{"bond": "C-O", "radicals_formed": "COCC(=N)[O] + [CH2]N", "bond_dissociation_enthalpy_kcal_per_mol": 82.5}
{"bond": "C-O", "radicals_formed": "methyl radical, [CH3] + N=C(C[O])OCN", "bond_dissociation_enthalpy_kcal_per_mol": 83.9}
{"bond": "C-H", "radicals_formed": "CO[CH]C(=N)OCN + hydrogen atom, [H]", "bond_dissociation_enthalpy_kcal_per_mol": 88.2}
{"bond": "C-C", "radicals_formed": "[CH2]OC + N=[C]OCN", "bond_dissociation_enthalpy_kcal_per_mol": 90.0}
{"bond": "C-N", "radicals_formed": "[CH2]OC(=N)COC + amino radical, [NH2]", "bond_dissociation_enthalpy_kcal_per_mol": 92.2}
{"bond": "C-H", "radicals_formed": "[CH2]OCC(=N)OCN + hydrogen atom, [H]", "bond_dissociation_enthalpy_kcal_per_mol": 96.9}
{"bond": "C-H", "radicals_formed": "COCC(=N)O[CH]N + hydrogen atom, [H]", "bond_dissociation_enthalpy_kcal_per_mol": 98.9}
{"bond": "C-O", "radicals_formed": "COC[C]=N + NC[O]", "bond_dissociation_enthalpy_kcal_per_mol": 100.8}
{"bond": "N-H", "radicals_formed": "COCC(=[N])OCN + hydrogen atom, [H]", "bond_dissociation_enthalpy_kcal_per_mol": 101.0}
{"bond": "N-H", "radicals_formed": "COCC(=N)OC[NH] + hydrogen atom, [H]", "bond_dissociation_enthalpy_kcal_per_mol": 105.0}